Computed conformers (gas phase, atoms numbered as in the SMILES, hydrogens last, machine-learned potential, ±0.1 kcal/mol)

CS[C@@H]1[C@@H](NN)[C@@H](F)[C@]2(Oc3cc(S)[nH]n3)CNC[C@]12[N+](=O)[O-]:

conformer  shape                                                                                              energy above the lowest (kcal/mol)
1          C1-S2-C3-C4 -178°; C3-C4-N5-N6 177°; C4-N5-N6-H30 -92°; C7-C9-O10-C11 -60°; C9-O10-C11-C12 177°    0.00
2          C1-S2-C3-C4 -141°; C3-C4-N5-N6 -170°; C4-N5-N6-H30 -149°; C7-C9-O10-C11 -59°; C9-O10-C11-C12 172°  1.14
3          C1-S2-C3-C4 -87°; C3-C4-N5-N6 53°; C4-N5-N6-H30 -160°; C7-C9-O10-C11 -61°; C9-O10-C11-C12 179°     2.42
4          C1-S2-C3-C4 23°; C3-C4-N5-N6 177°; C4-N5-N6-H30 82°; C7-C9-O10-C11 -59°; C9-O10-C11-C12 174°       3.09
5          C1-S2-C3-C4 -150°; C3-C4-N5-N6 37°; C4-N5-N6-H30 -44°; C7-C9-O10-C11 -66°; C9-O10-C11-C12 178°     3.37

CS[C@@H]1[C@@H](NN)[C@H](F)[C@@]2(Oc3cc(S)[nH]n3)CNC[C@@]12[N+](=O)[O-]:

conformer  shape                                                                                            energy above the lowest (kcal/mol)
1          C1-S2-C3-C4 56°; C3-C4-N5-N6 -169°; C4-N5-N6-H30 30°; C7-C9-O10-C11 65°; C9-O10-C11-C12 -175°    0.00
2          C1-S2-C3-C4 56°; C3-C4-N5-N6 -169°; C4-N5-N6-H30 30°; C7-C9-O10-C11 66°; C9-O10-C11-C12 -174°    0.13
3          C1-S2-C3-C4 54°; C3-C4-N5-N6 45°; C4-N5-N6-H30 148°; C7-C9-O10-C11 -176°; C9-O10-C11-C12 -174°   0.42
4          C1-S2-C3-C4 -101°; C3-C4-N5-N6 72°; C4-N5-N6-H30 -146°; C7-C9-O10-C11 62°; C9-O10-C11-C12 -173°  1.20
5          C1-S2-C3-C4 -157°; C3-C4-N5-N6 57°; C4-N5-N6-H30 -29°; C7-C9-O10-C11 63°; C9-O10-C11-C12 -175°   2.17

CS[C@@H]1[C@H](NN)CCCCN(CN)[C@H]1O:

conformer  shape                                                                                              energy above the lowest (kcal/mol)
1          C1-S2-C3-C4 -85°; C3-C4-N5-N6 170°; C4-N5-N6-H22 -84°; C10-N11-C12-N13 -66°; N11-C12-N13-H34 -50°  0.00
2          C1-S2-C3-C4 89°; C3-C4-N5-N6 -67°; C4-N5-N6-H22 18°; C10-N11-C12-N13 -157°; N11-C12-N13-H34 -160°  0.07
3          C1-S2-C3-C4 -88°; C3-C4-N5-N6 172°; C4-N5-N6-H22 34°; C10-N11-C12-N13 -160°; N11-C12-N13-H34 80°   0.49
4          C1-S2-C3-C4 90°; C3-C4-N5-N6 -66°; C4-N5-N6-H22 2°; C10-N11-C12-N13 -66°; N11-C12-N13-H34 -71°     0.72
5          C1-S2-C3-C4 56°; C3-C4-N5-N6 169°; C4-N5-N6-H22 -157°; C10-N11-C12-N13 -74°; N11-C12-N13-H34 75°   0.78

CS[C@H]1[C@@H](NN)CCCCN(CN)[C@H]1O:

conformer  shape                                                                                                                               energy above the lowest (kcal/mol)
1          C1-S2-C3-C4 78°; C3-C4-N5-N6 -169°; C4-N5-N6-H22 90°; C10-N11-C12-N13 143°; N11-C12-N13-H34 -53°; hydrogen bond N13-H···O15 2.29 Å  0.00
2          C1-S2-C3-C4 156°; C3-C4-N5-N6 -168°; C4-N5-N6-H22 -156°; C10-N11-C12-N13 -68°; N11-C12-N13-H34 155°                                 1.09
3          C1-S2-C3-C4 -78°; C3-C4-N5-N6 77°; C4-N5-N6-H22 75°; C10-N11-C12-N13 -69°; N11-C12-N13-H34 160°                                     1.22
4          C1-S2-C3-C4 -102°; C3-C4-N5-N6 -168°; C4-N5-N6-H22 86°; C10-N11-C12-N13 -67°; N11-C12-N13-H34 90°                                   2.42
5          C1-S2-C3-C4 73°; C3-C4-N5-N6 59°; C4-N5-N6-H22 137°; C10-N11-C12-N13 72°; N11-C12-N13-H34 -172°                                     2.89